Calculated positions (Å), displacements from the relaxed shape (Å), forces (eV/Å, ±0.009) and work on the way back, half of force times distance (eV), distorted molecules. Atoms in the order of the SMILES, hydrogens last

**CC(=O)CCC(=O)OC(=O)CCO**

25
positions, displacements, forces, work
C 2.201 2.987 -0.573 0.000 0.000 0.000 -0.025 0.012 0.008 0.000
C 0.995 2.191 -0.159 0.000 0.000 0.000 0.027 -0.031 -0.015 0.000
O 0.387 1.487 -0.936 0.000 0.000 0.000 -0.052 0.027 -0.006 0.000
C 0.572 2.297 1.291 0.000 0.000 0.000 0.106 -0.140 -0.002 0.000
C -0.677 1.482 1.565 0.000 0.000 0.000 -0.938 1.454 0.026 0.000
C -0.521 0.082 1.277 -0.106 0.055 -0.016 7.483 -4.518 0.850 0.528
O 0.636 -0.525 1.445 0.000 0.000 0.000 -4.789 2.718 -0.658 0.000
O -1.559 -0.615 0.915 0.000 0.000 0.000 -1.901 0.232 -0.200 0.000
C -1.504 -1.838 0.254 0.000 0.000 0.000 0.172 -0.509 -0.218 0.000
O -2.399 -2.606 0.450 0.000 0.000 0.000 0.166 0.298 0.071 0.000
C -0.396 -2.031 -0.742 0.000 0.000 0.000 -0.021 0.028 0.006 0.000
C -0.781 -3.074 -1.781 0.000 0.000 0.000 -0.047 0.007 0.011 0.000
O -0.895 -4.369 -1.230 0.000 0.000 0.000 -0.030 -0.001 0.017 0.000
H 2.419 2.813 -1.622 0.000 0.000 0.000 -0.004 0.000 0.015 0.000
H 2.021 4.049 -0.402 0.000 0.000 0.000 0.006 -0.016 -0.003 0.000
H 3.057 2.702 0.039 0.000 0.000 0.000 0.006 -0.006 0.001 0.000
H 1.403 1.951 1.910 0.000 0.000 0.000 -0.039 -0.025 -0.031 0.000
H 0.414 3.349 1.538 0.000 0.000 0.000 -0.057 -0.021 0.001 0.000
H -0.974 1.573 2.611 0.000 0.000 0.000 -0.037 0.062 0.022 0.000
H -1.511 1.811 0.950 0.000 0.000 0.000 -0.091 0.386 0.088 0.000
H -0.164 -1.070 -1.205 0.000 0.000 0.000 0.032 0.012 0.012 0.000
H 0.492 -2.352 -0.201 0.000 0.000 0.000 -0.008 0.039 0.024 0.000
H -1.708 -2.780 -2.281 0.000 0.000 0.000 -0.002 -0.001 -0.007 0.000
H 0.002 -3.126 -2.533 0.000 0.000 0.000 0.013 0.010 0.005 0.000
H -1.618 -4.332 -0.597 0.000 0.000 0.000 0.026 -0.018 -0.018 0.000

Sum of the work: 0.528 eV. Energy above the relaxed shape: 0.571 eV

**CO/C=C/C=C/SC**

18
positions, displacements, forces, work
C 3.079 -0.051 1.972 0.034 0.016 -0.024 -3.013 -1.955 0.797 0.076
O 3.328 -0.674 0.759 0.067 -0.084 0.061 1.027 0.350 -0.865 0.007
C 2.317 -0.715 -0.044 0.150 -0.026 0.042 -6.592 0.923 -1.057 0.529
C 0.935 -0.310 0.174 0.032 0.048 -0.047 3.120 -1.464 0.634 0.000
C -0.137 -0.554 -0.755 0.025 -0.033 -0.007 -1.250 0.988 -0.734 0.029
C -1.475 -0.095 -0.465 -0.028 0.123 0.038 2.419 -2.513 -1.146 0.210
S -2.695 -0.551 -1.732 0.037 0.024 -0.100 0.643 0.552 2.100 0.086
C -3.738 0.865 -1.412 -0.029 -0.066 0.057 1.505 1.550 -5.490 0.229
H 4.010 -0.114 2.371 -0.004 -0.066 -0.110 2.288 0.281 2.120 0.130
H 2.301 -0.706 2.498 -0.060 -0.004 -0.062 1.185 0.872 -0.137 0.033
H 2.659 0.933 1.958 0.021 -0.012 0.015 0.028 0.723 -0.624 0.009
H 2.399 -1.147 -1.013 -0.026 -0.055 0.042 1.112 -0.374 -0.545 0.016
H 0.585 -0.022 1.153 -0.061 -0.062 -0.040 0.297 0.438 0.187 0.026
H 0.225 -1.014 -1.783 0.121 -0.095 -0.062 -1.406 1.105 1.969 0.199
H -1.835 0.177 0.587 -0.089 -0.016 0.131 0.709 -0.212 -1.766 0.146
H -3.169 1.803 -1.829 -0.005 0.012 0.019 -1.052 -1.609 0.486 0.002
H -4.595 0.703 -2.081 0.019 -0.085 -0.026 -0.035 0.347 0.564 0.022
H -3.976 1.166 -0.484 0.011 0.074 -0.055 -0.983 0.000 3.509 0.102

Sum of the work: 1.852 eV. Energy above the relaxed shape: 1.921 eV

**Nc1ccc([C@H](O)C(=O)CCCO)cc1**

30
positions, displacements, forces, work
N -4.727 -0.743 0.669 0.065 -0.092 -0.006 1.684 13.004 0.891 0.546
C -3.501 -0.639 0.089 0.013 -0.085 -0.031 -0.582 4.668 0.060 0.203
C -2.944 0.714 -0.246 0.029 0.026 -0.032 1.086 -6.901 0.333 0.079
C -1.663 0.732 -0.714 0.019 -0.045 0.004 -1.192 2.214 0.351 0.060
C -0.878 -0.375 -0.897 0.022 -0.017 -0.003 -0.607 -0.443 0.358 0.003
C 0.477 -0.240 -1.455 -0.040 0.027 -0.048 1.222 -2.141 2.757 0.120
O 0.703 -1.187 -2.380 -0.053 0.001 0.058 0.357 -1.694 -2.462 0.082
C 1.475 -0.519 -0.289 -0.028 -0.009 -0.019 0.345 1.362 0.949 0.020
O 2.283 -1.427 -0.324 -0.042 -0.028 0.051 -0.579 0.243 -0.415 0.002
C 1.390 0.433 0.927 0.001 0.089 -0.039 2.621 -7.940 3.219 0.415
C 2.779 0.721 1.589 0.032 0.068 0.005 -1.554 -4.179 -1.482 0.171
C 3.462 1.695 0.787 -0.031 -0.011 0.004 2.743 2.680 0.414 0.056
O 3.570 1.383 -0.544 0.026 -0.018 0.059 -2.008 2.689 -1.522 0.095
C -1.415 -1.579 -0.525 0.028 0.019 0.034 -1.776 -0.553 0.215 0.026
C -2.768 -1.716 -0.029 -0.038 -0.018 0.029 4.439 -2.558 -1.600 0.085
H -5.219 -1.443 0.555 0.020 0.097 0.029 -5.616 -8.797 -1.517 0.505
H -5.368 0.194 0.418 0.038 0.085 -0.014 2.164 -3.462 1.075 0.114
H -3.540 1.493 -0.117 0.030 -0.089 -0.026 -2.223 3.465 0.465 0.194
H -1.325 1.733 -0.897 -0.040 -0.014 0.094 0.690 0.269 -0.457 0.037
H 0.666 0.716 -1.797 -0.037 -0.040 -0.043 0.318 2.258 -0.732 0.035
H 1.534 -1.652 -2.201 -0.004 0.034 -0.041 -0.183 0.236 0.224 0.000
H 0.853 1.204 0.744 0.010 -0.055 0.013 -3.414 5.275 -1.240 0.170
H 0.773 -0.244 1.742 0.008 -0.027 0.076 1.232 1.633 -1.940 0.091
H 3.316 -0.294 1.666 -0.015 -0.026 0.033 -0.513 1.430 -0.527 0.023
H 2.613 0.938 2.579 -0.010 -0.075 -0.027 -0.224 1.242 2.214 0.075
H 4.502 1.882 1.149 0.003 0.034 -0.038 -0.637 0.008 0.263 0.006
H 2.963 2.678 0.788 -0.009 0.017 -0.057 0.016 -0.371 0.253 0.010
H 3.971 0.590 -0.698 -0.008 0.039 0.009 1.634 -3.215 -0.287 0.071
H -0.880 -2.478 -0.692 -0.026 0.015 0.020 0.616 -0.653 -0.086 0.014
H -3.134 -2.723 0.143 0.005 -0.055 -0.053 -0.055 0.235 0.225 0.013

Sum of the work: 3.321 eV. Energy above the relaxed shape: 3.267 eV

**CC(C)[C@](O)(C#N)CCN**

24
positions, displacements, forces, work
C -0.970 -0.519 2.260 0.118 0.038 -0.116 -8.333 -2.684 8.987 1.064
C 0.019 -0.674 1.408 -0.025 0.007 0.045 4.709 -2.154 -7.847 0.243
C 0.246 -2.235 1.024 -0.061 -0.087 -0.015 6.910 9.310 -1.865 0.602
C -0.314 0.267 0.047 -0.068 0.095 -0.069 2.005 -12.886 -0.114 0.676
O -0.434 1.372 0.513 0.067 -0.113 -0.048 -2.334 9.223 3.351 0.680
C -1.518 -0.492 -0.583 -0.062 -0.128 -0.012 17.233 9.004 10.719 1.175
N -2.340 -0.838 -1.108 0.035 -0.052 0.025 -16.924 -7.590 -10.690 0.232
C 0.840 0.095 -0.888 -0.077 -0.054 -0.001 1.159 9.062 2.739 0.291
C 0.644 0.911 -2.116 -0.024 -0.050 0.036 1.488 0.407 -2.120 0.066
N 0.498 2.351 -1.807 0.006 -0.035 0.030 0.516 2.057 -2.454 0.071
H -1.316 0.440 2.566 -0.030 -0.042 -0.054 0.286 1.042 -0.022 0.026
H -0.867 -1.119 3.394 -0.043 -0.030 0.104 0.444 1.610 -2.810 0.180
H -1.936 -1.064 2.031 0.068 -0.063 0.048 0.841 0.528 -0.525 0.001
H 0.889 -0.230 1.785 -0.058 0.007 -0.006 1.696 0.522 0.202 0.048
H 0.447 -2.577 1.857 -0.016 0.124 -0.106 1.529 -4.362 7.694 0.690
H -0.466 -2.489 0.540 0.083 0.102 0.013 -9.469 -3.750 -5.036 0.617
H 1.051 -2.372 0.325 -0.139 -0.081 -0.094 0.858 0.178 0.100 0.072
H -0.364 1.986 -0.209 -0.006 -0.085 -0.003 0.166 1.640 -0.670 0.069
H 1.122 -0.756 -1.110 -0.004 0.123 0.068 1.782 -8.513 -2.115 0.599
H 1.863 0.496 -0.346 0.067 -0.035 0.014 -2.493 -0.525 -0.867 0.080
H 1.530 0.731 -2.850 0.046 -0.052 0.006 -1.530 0.162 1.005 0.036
H -0.281 0.616 -2.599 -0.031 0.003 0.027 -0.043 -0.203 -0.257 0.003
H 0.074 2.863 -2.701 -0.044 -0.022 -0.069 1.199 -1.462 2.560 0.099
H 1.473 2.768 -1.726 0.089 -0.042 -0.111 -1.696 -0.617 0.033 0.064

Sum of the work: 7.684 eV. Energy above the relaxed shape: 7.022 eV

**CS(=O)(=O)[C@H](O)/C=C/c1ccco1**

23
positions, displacements, forces, work
C -2.064 -0.226 -1.954 0.019 -0.016 0.009 -1.253 -0.442 -2.644 0.020
S -2.954 -0.017 -0.543 0.019 0.009 -0.090 -1.370 -3.073 4.355 0.223
O -3.986 0.974 -0.700 0.041 0.044 -0.030 -0.045 -0.187 -0.313 0.000
O -3.261 -1.378 0.065 0.008 -0.056 -0.020 0.690 3.621 -1.963 0.079
C -1.768 0.758 0.617 0.044 -0.045 -0.049 -2.671 1.950 1.753 0.146
O -1.629 2.127 0.255 -0.012 0.015 0.034 2.157 -1.563 0.353 0.019
C -0.511 0.096 0.729 0.019 0.039 -0.036 1.053 -1.402 0.593 0.028
C 0.694 0.626 0.500 0.044 0.022 0.054 -2.422 1.491 -0.940 0.062
C 1.882 -0.077 0.545 -0.029 0.010 0.020 3.069 -1.223 -0.132 0.052
C 3.197 0.379 0.290 0.009 0.054 0.012 -3.184 -4.901 1.236 0.139
C 3.972 -0.804 0.471 -0.061 -0.006 -0.060 1.272 -0.419 1.152 0.072
C 3.206 -1.839 0.964 -0.002 -0.034 0.052 -1.380 1.650 -1.667 0.070
O 1.848 -1.461 0.869 -0.065 -0.067 -0.045 1.747 1.980 0.402 0.132
H -2.800 -0.653 -2.712 0.009 -0.083 -0.023 0.950 0.681 0.845 0.034
H -1.678 0.736 -2.279 0.017 -0.026 -0.021 0.189 -0.133 -0.051 -0.004
H -1.355 -0.979 -1.737 -0.071 -0.048 0.085 1.050 -0.501 0.012 0.025
H -2.382 0.687 1.647 -0.021 -0.071 0.032 1.124 -0.082 -2.081 0.042
H -2.484 2.437 0.099 0.007 -0.053 0.031 -2.185 0.915 -0.392 0.038
H -0.578 -0.911 1.096 0.021 0.053 -0.018 -0.023 -0.405 0.022 0.011
H 0.656 1.648 0.114 -0.035 0.015 -0.001 0.601 -0.230 0.285 0.012
H 3.474 1.300 -0.024 -0.006 -0.010 0.018 0.772 2.522 -0.769 0.022
H 5.059 -0.819 0.419 -0.043 0.031 -0.026 -0.310 -0.187 -0.036 -0.004
H 3.366 -2.861 1.237 -0.009 -0.035 0.038 0.170 -0.061 -0.019 0.000

Sum of the work: 1.218 eV. Energy above the relaxed shape: 1.251 eV